Bonds broken and formed, calculated (gas phase, 298.15 K, bond dissociation enthalpies in kJ/mol, from a machine-learned potential, ±2 kJ/mol)

NCC(Cl)CS + Br -> SCC(Cl)Br + CN; broken C-C in NCC(Cl)CS 342.5, Br-H in Br 364.7; formed C-Br in SCC(Cl)Br 269.9, C-H in CN 387.8; ΔH 707.2 - 657.7 = 49.5 kJ/mol

CC(C)(C)c1ccc(CO)nc1 + O -> OCc1ccc(O)cn1 + CC(C)C; broken C-C in CC(C)(C)c1ccc(CO)nc1 418.6, O-H in O 496.4; formed C-O in OCc1ccc(O)cn1 466.6, C-H in CC(C)C 404.9; ΔH 915.0 - 871.5 = 43.5 kJ/mol